# Geometry and vibrations (computed, isolated molecules, Å, at the energy minimum)

## C[Si](C)(C)[C@H]1C=CCC1, C8H16Si

25
C[Si](C)(C)[C@H]1C=CCC1 C8H16Si
C -1.97 1.33 -1.08
Si -0.43 0.28 -0.95
C -0.91 -1.52 -0.84
C 0.64 0.55 -2.47
C 0.55 0.78 0.58
C -0.29 0.69 1.83
C 0.05 -0.36 2.59
C 1.19 -1.14 1.98
C 1.73 -0.17 0.91
H -2.54 1.09 -1.98
H -1.72 2.40 -1.12
H -2.63 1.18 -0.22
H -1.53 -1.81 -1.69
H -0.03 -2.17 -0.84
H -1.47 -1.72 0.08
H 1.54 -0.06 -2.43
H 0.10 0.28 -3.38
H 0.94 1.60 -2.56
H 0.90 1.80 0.41
H -1.10 1.37 2.04
H -0.46 -0.65 3.50
H 1.95 -1.41 2.71
H 0.82 -2.07 1.54
H 2.12 -0.70 0.03
H 2.55 0.41 1.33

Harmonic vibrations (cm^-1): 52, 107, 125, 148, 154, 168, 180, 193, 202, 217, 272, 310, 425, 584, 655, 665, 676, 698, 704, 726, 765, 778, 797, 850, 861, 862, 884, 922, 939, 957, 992, 1040, 1055, 1125, 1140, 1205, 1236, 1266, 1285, 1287, 1293, 1316, 1332, 1382, 1458, 1460, 1461, 1470, 1471, 1477, 1493, 1510, 1648, 3017, 3025, 3025, 3026, 3026, 3045, 3076, 3091, 3107, 3107, 3109, 3109, 3111, 3112, 3183, 3208
Zero-point energy: 5.930 eV
Entropy at 298.15 K (vibrations below 60 cm^-1 counted as 60): 443.9 J/(mol K)
Rotational constants (GHz): 2.113, 1.000, 0.918

## C[Si](C)(C)[C@H]1CCC=C1C(F)F, C9H16F2Si

28
C[Si](C)(C)[C@H]1CCC=C1C(F)F C9H16F2Si
C 0.78 2.47 0.98
Si 0.31 0.66 1.08
C -0.87 0.45 2.51
C 1.85 -0.37 1.33
C -0.50 0.24 -0.58
C 0.40 0.67 -1.77
C 0.11 -0.32 -2.91
C -0.46 -1.50 -2.19
C -0.80 -1.20 -0.93
C -1.50 -2.15 -0.04
F -2.64 -1.60 0.45
F -0.73 -2.47 1.05
H 1.50 2.67 0.18
H -0.09 3.10 0.80
H 1.24 2.80 1.91
H -1.79 1.00 2.33
H -1.13 -0.60 2.67
H -0.42 0.83 3.42
H 2.35 -0.09 2.26
H 2.57 -0.22 0.52
H 1.61 -1.43 1.38
H -1.44 0.80 -0.61
H 0.23 1.71 -2.06
H 1.45 0.58 -1.49
H -0.63 0.07 -3.62
H 1.00 -0.56 -3.49
H -0.64 -2.46 -2.65
H -1.76 -3.09 -0.54

Harmonic vibrations (cm^-1): 56, 61, 85, 111, 133, 141, 149, 154, 166, 174, 207, 214, 215, 292, 316, 335, 401, 496, 580, 630, 637, 682, 691, 700, 714, 752, 770, 786, 832, 857, 865, 869, 877, 936, 953, 965, 1012, 1057, 1067, 1108, 1150, 1202, 1226, 1252, 1268, 1287, 1289, 1296, 1318, 1346, 1371, 1373, 1413, 1457, 1462, 1463, 1470, 1473, 1480, 1486, 1504, 1693, 2985, 3026, 3026, 3030, 3032, 3040, 3087, 3105, 3106, 3106, 3107, 3112, 3113, 3126, 3139, 3186
Zero-point energy: 6.301 eV
Entropy at 298.15 K (vibrations below 60 cm^-1 counted as 60): 508.4 J/(mol K)
Rotational constants (GHz): 0.920, 0.754, 0.527

## C[Si](C)(C)[C@H]1CCC=C1c1ccc([N+](=O)[O-])cc1, C14H19NO2Si

37
C[Si](C)(C)[C@H]1CCC=C1c1ccc([N+](=O)[O-])cc1 C14H19NO2Si
C -3.74 -0.37 -0.01
Si -2.01 0.17 0.46
C -2.08 1.81 1.36
C -1.24 -1.12 1.57
C -1.01 0.39 -1.14
C -1.51 1.60 -1.98
C -0.56 2.76 -1.62
C 0.67 2.05 -1.13
C 0.43 0.75 -0.88
C 1.43 -0.20 -0.38
C 2.50 0.22 0.42
C 3.46 -0.67 0.88
C 3.33 -2.01 0.54
N 4.33 -2.96 1.03
O 5.24 -2.53 1.73
O 4.19 -4.14 0.72
C 2.28 -2.47 -0.24
C 1.34 -1.57 -0.69
H -3.72 -1.33 -0.54
H -4.23 0.36 -0.66
H -4.36 -0.50 0.87
H -2.57 1.68 2.34
H -2.65 2.55 0.81
H -1.08 2.20 1.54
H -0.25 -0.82 1.91
H -1.15 -2.08 1.07
H -1.87 -1.26 2.45
H -1.10 -0.54 -1.71
H -2.55 1.85 -1.81
H -1.40 1.36 -3.04
H -0.36 3.41 -2.48
H -0.98 3.39 -0.84
H 1.62 2.54 -1.00
H 2.57 1.27 0.70
H 4.28 -0.35 1.50
H 2.22 -3.52 -0.47
H 0.52 -1.92 -1.30

Harmonic vibrations (cm^-1): 27, 33, 39, 60, 104, 112, 118, 145, 155, 164, 182, 197, 199, 212, 219, 228, 255, 279, 305, 324, 418, 427, 462, 495, 533, 556, 620, 640, 661, 676, 678, 699, 703, 708, 717, 762, 770, 781, 818, 848, 850, 858, 861, 864, 874, 881, 898, 930, 980, 988, 997, 1003, 1033, 1037, 1063, 1122, 1131, 1135, 1195, 1206, 1229, 1254, 1282, 1286, 1289, 1296, 1309, 1321, 1337, 1343, 1361, 1384, 1437, 1457, 1458, 1460, 1469, 1470, 1475, 1493, 1510, 1534, 1578, 1642, 1646, 1664, 3024, 3025, 3025, 3026, 3026, 3047, 3079, 3093, 3105, 3107, 3108, 3110, 3112, 3114, 3192, 3198, 3201, 3233, 3233
Zero-point energy: 8.200 eV
Entropy at 298.15 K (vibrations below 60 cm^-1 counted as 60): 590.5 J/(mol K)
Rotational constants (GHz): 0.765, 0.197, 0.178

## C[Si](C)(C)[C@H]1CCC=C1c1ccccc1, C14H20Si

35
C[Si](C)(C)[C@H]1CCC=C1c1ccccc1 C14H20Si
C -2.18 -2.33 -1.46
Si -0.64 -1.42 -0.91
C -0.05 -0.32 -2.30
C 0.70 -2.65 -0.47
C -1.08 -0.41 0.64
C -1.42 -1.31 1.85
C -0.13 -1.37 2.69
C 0.60 -0.13 2.26
C 0.08 0.41 1.15
C 0.59 1.61 0.47
C 1.96 1.93 0.50
C 2.44 3.06 -0.13
C 1.57 3.91 -0.82
C 0.22 3.60 -0.87
C -0.27 2.46 -0.24
H -1.97 -2.94 -2.34
H -2.98 -1.63 -1.73
H -2.56 -2.99 -0.68
H 0.87 0.21 -2.03
H 0.16 -0.92 -3.18
H -0.80 0.43 -2.57
H 0.34 -3.39 0.25
H 1.56 -2.14 -0.03
H 1.03 -3.18 -1.36
H -1.94 0.23 0.37
H -2.21 -0.83 2.44
H -1.79 -2.30 1.57
H 0.46 -2.26 2.45
H -0.33 -1.40 3.76
H 1.46 0.26 2.80
H 2.64 1.26 1.02
H 3.50 3.29 -0.10
H 1.95 4.79 -1.32
H -0.46 4.24 -1.40
H -1.32 2.23 -0.28

Harmonic vibrations (cm^-1): 29, 39, 60, 113, 137, 147, 148, 155, 175, 182, 194, 211, 219, 242, 276, 285, 366, 410, 416, 466, 561, 620, 631, 657, 667, 677, 684, 698, 706, 709, 761, 772, 782, 821, 853, 856, 860, 864, 868, 897, 929, 930, 982, 988, 1001, 1004, 1018, 1037, 1052, 1062, 1100, 1133, 1172, 1196, 1203, 1229, 1252, 1280, 1284, 1288, 1294, 1309, 1318, 1336, 1348, 1366, 1456, 1458, 1460, 1468, 1470, 1475, 1479, 1494, 1510, 1531, 1621, 1648, 1669, 3021, 3022, 3025, 3026, 3027, 3044, 3073, 3090, 3105, 3107, 3108, 3110, 3112, 3116, 3178, 3182, 3191, 3194, 3198, 3208
Zero-point energy: 8.133 eV
Entropy at 298.15 K (vibrations below 60 cm^-1 counted as 60): 537.1 J/(mol K)
Rotational constants (GHz): 0.845, 0.393, 0.328

## Cc1ccc(C2=CCC[C@H]2CCO)cc1, C14H18O

33
Cc1ccc(C2=CCC[C@H]2CCO)cc1 C14H18O
C 2.72 3.94 1.39
C 1.89 2.87 0.74
C 0.81 2.29 1.41
C 0.06 1.28 0.82
C 0.36 0.81 -0.46
C -0.45 -0.25 -1.08
C -0.49 -0.57 -2.39
C -1.38 -1.75 -2.65
C -2.19 -1.86 -1.35
C -1.33 -1.18 -0.27
C -0.47 -2.17 0.52
C -1.24 -2.87 1.62
O -1.68 -1.97 2.63
C 1.45 1.38 -1.12
C 2.20 2.39 -0.54
H 3.19 4.58 0.64
H 3.52 3.50 1.99
H 2.11 4.56 2.04
H 0.55 2.64 2.40
H -0.77 0.86 1.37
H 0.08 -0.08 -3.16
H -0.79 -2.64 -2.85
H -2.03 -1.60 -3.52
H -3.13 -1.31 -1.46
H -2.44 -2.89 -1.09
H -1.95 -0.63 0.44
H -0.06 -2.92 -0.17
H 0.38 -1.66 0.97
H -0.64 -3.67 2.06
H -2.15 -3.32 1.22
H -0.90 -1.60 3.05
H 1.73 1.02 -2.11
H 3.04 2.82 -1.07

Harmonic vibrations (cm^-1): 20, 29, 39, 63, 90, 134, 150, 164, 213, 256, 269, 296, 318, 333, 397, 412, 440, 489, 519, 596, 620, 649, 677, 724, 773, 805, 820, 843, 849, 857, 893, 905, 935, 966, 979, 986, 998, 1008, 1020, 1036, 1040, 1064, 1087, 1100, 1108, 1134, 1161, 1202, 1211, 1223, 1246, 1253, 1276, 1289, 1317, 1323, 1335, 1341, 1357, 1372, 1386, 1394, 1417, 1421, 1441, 1480, 1489, 1496, 1500, 1507, 1516, 1554, 1612, 1662, 1674, 3011, 3017, 3025, 3037, 3051, 3055, 3071, 3076, 3095, 3103, 3103, 3126, 3168, 3168, 3189, 3191, 3196, 3839
Zero-point energy: 7.816 eV
Entropy at 298.15 K (vibrations below 60 cm^-1 counted as 60): 511.2 J/(mol K)
Rotational constants (GHz): 0.947, 0.363, 0.279

## Cc1ccc(C2=CCC[C@H]2F)cc1, C12H13F

26
Cc1ccc(C2=CCC[C@H]2F)cc1 C12H13F
C -3.64 -2.41 0.96
C -2.41 -1.60 0.67
C -1.48 -1.32 1.67
C -0.33 -0.59 1.39
C -0.08 -0.12 0.10
C 1.14 0.65 -0.20
C 2.31 0.63 0.46
C 3.34 1.54 -0.14
C 2.51 2.38 -1.13
C 1.24 1.57 -1.38
F 1.38 0.80 -2.55
C -1.02 -0.38 -0.90
C -2.17 -1.11 -0.61
H -3.43 -3.48 0.86
H -3.99 -2.24 1.97
H -4.45 -2.17 0.27
H -1.66 -1.67 2.67
H 0.36 -0.37 2.19
H 2.52 -0.01 1.31
H 3.83 2.16 0.61
H 4.12 0.97 -0.63
H 3.02 2.59 -2.07
H 2.24 3.33 -0.67
H 0.36 2.19 -1.54
H -0.84 -0.03 -1.90
H -2.88 -1.30 -1.41

Harmonic vibrations (cm^-1): 22, 44, 71, 102, 124, 195, 252, 282, 303, 350, 391, 413, 436, 518, 600, 639, 662, 718, 727, 799, 804, 831, 851, 863, 884, 925, 952, 969, 986, 998, 1008, 1022, 1042, 1063, 1064, 1084, 1135, 1189, 1207, 1227, 1245, 1272, 1286, 1318, 1334, 1343, 1345, 1372, 1384, 1417, 1444, 1475, 1496, 1500, 1500, 1555, 1613, 1662, 1680, 3038, 3042, 3065, 3083, 3089, 3104, 3127, 3129, 3169, 3174, 3188, 3193, 3200
Zero-point energy: 5.926 eV
Entropy at 298.15 K (vibrations below 60 cm^-1 counted as 60): 451.3 J/(mol K)
Rotational constants (GHz): 2.171, 0.424, 0.367